**Bonds broken and formed (computed, isolated molecules, 298.15 K, bond dissociation enthalpies in kJ/mol, ±2 kJ/mol)**

CNc1[nH]cnc1N(C)C + N → CNc1[nH]cnc1N + CNC; broken C-N in CNc1[nH]cnc1N(C)C 419, N-H in N 449; formed C-N in CNc1[nH]cnc1N 451, N-H in CNC 393; ΔH 868 - 844 = 24 kJ/mol

NCc1cc(N)on1 + Cl → NCCl + Nc1ccno1; broken C-C in NCc1cc(N)on1 420, Cl-H in Cl 431; formed C-Cl in NCCl 343, C-H in Nc1ccno1 485; ΔH 851 - 828 = 23 kJ/mol

N#CCC(C#N)CC(F)(F)F + N → N#CC(N)CC(F)(F)F + CC#N; broken C-C in N#CCC(C#N)CC(F)(F)F 300, N-H in N 449; formed C-N in N#CC(N)CC(F)(F)F 323, C-H in CC#N 403; ΔH 749 - 726 = 23 kJ/mol